## Computed geometry (isolated molecules, Å, at the energy minimum)

### N[C@@]1(C(F)F)CS[C@@H](Cl)[C@H]1Br, C5H7BrClF2NS

Rotational constants (GHz): 0.697, 0.597, 0.390

18
N[C@@]1(C(F)F)CS[C@@H](Cl)[C@H]1Br C5H7BrClF2NS
C -0.2700 -0.4651 -0.9949
Br 1.0203 -0.5784 -2.4345
H 2.3017 -0.9725 0.3059
C -1.4765 0.4101 -1.3113
H -2.1523 -0.0876 -1.9975
C 0.3469 0.0094 0.3327
H -0.6379 -1.4813 -0.8706
H 1.6326 1.3396 -0.5151
N 1.0245 1.2890 0.2948
S -2.2861 0.6336 0.2860
H -1.0711 -0.9052 1.6910
F 0.8562 -2.2682 0.7592
Cl -1.0886 1.9713 -2.1078
F 1.6096 -0.7809 2.1609
H -0.6672 0.7797 2.0788
H 0.3519 2.0387 0.1957
C -0.8544 0.0749 1.2744
C 1.3604 -1.0069 0.8523

### N[C@@]1(C(F)F)CS[C@H](Cl)[C@@H]1Br, C5H7BrClF2NS

Rotational constants (GHz): 0.859, 0.506, 0.396

18
N[C@@]1(C(F)F)CS[C@H](Cl)[C@@H]1Br C5H7BrClF2NS
C -0.0710 0.2008 -0.3424
C 0.4537 1.3321 0.5450
N -1.5213 0.2894 -0.4470
H -1.8582 -0.3833 -1.1255
C 0.5879 0.2621 -1.7163
H -1.4009 -0.8988 1.7650
C -0.3185 -0.8532 1.8129
Cl 0.1714 -2.0468 3.0219
Br 2.1271 -1.4942 0.4313
H 1.5168 1.4927 0.3744
S 0.1972 0.8234 2.2742
H -0.0831 2.2562 0.3445
C 0.2251 -1.1026 0.4105
H 1.6718 0.1990 -1.7035
F 0.1062 -0.7481 -2.4891
H -1.7862 1.2063 -0.7832
H -0.2484 -1.9634 -0.0545
F 0.2304 1.4285 -2.3179